**Bonds broken and formed, calculated (isolated molecules, 298.15 K, bond dissociation enthalpies in kcal/mol, machine-learned potential, ±0.6 kcal/mol)**

NC(=O)c1cccc(COC(F)(F)F)c1 + O -> OC(F)(F)F + NC(=O)c1cccc(CO)c1: ΔH 3.0 kcal/mol
  broken: C-O in NC(=O)c1cccc(COC(F)(F)F)c1 104.1, O-H in O 118.6
  formed: C-O in OC(F)(F)F 114.6, O-H in NC(=O)c1cccc(CO)c1 105.1